Deprotonation enthalpies of O=CNc1nnno1, computed (gas phase, 298.15 K, ±0.5 kcal/mol)

ion formed: atom | deprotonation enthalpy (kcal/mol)
O=C[N-]c1nnno1: N | 323.6